# Enthalpies of isomers of C14H20N2 (calculated, gas phase, 298.15 K, ±0.7 kcal/mol)

isomer,ΔH relative to the lowest isomer listed (kcal/mol)
C=C[C@H](C[C@@H](C=C)N(C)C)c1ccncc1,47.2
CN(/C=C/C1CCC1)Cc1ccc(N)cc1,39.1
C=C[C@H](CN)C[C@@H](C=C)c1ccc(N)cc1,29.3
CC(C)(C)C[C@](N)(C#N)Cc1ccccc1,4.3
Cc1ccc([C@](N)(C#N)CC(C)(C)C)cc1,3.6
Cc1ccc(C[C@](N)(C#N)C(C)(C)C)cc1,0.0